Calculated conformers (gas phase, atoms numbered as in the SMILES, hydrogens last, ±0.4 kJ/mol)

C#CC/C=C\CC#C:

conformer: shape | energy above the lowest (kJ/mol)
1: C2-C3-C4-C5 -119°; C4-C5-C6-C7 -118° | 0.0
2: C2-C3-C4-C5 -128°; C4-C5-C6-C7 128° | 0.6

C/C(CC1CC1)=N\O:

1: C1-C2-C3-C4 -63°; C2-C3-C4-C5 -151°; C2-N7-O8-H19 -179° | 0.0
2: C1-C2-C3-C4 -65°; C2-C3-C4-C5 89°; C2-N7-O8-H19 -178° | 0.8
3: C1-C2-C3-C4 65°; C2-C3-C4-C5 -162°; C2-N7-O8-H19 179° | 0.8
4: C1-C2-C3-C4 -82°; C2-C3-C4-C5 19°; C2-N7-O8-H19 -179° | 4.9

CS[C@]12CCOC[C@]1(N)CC2:

1: C1-S2-C3-C4 -74°; C7-C8-N9-H21 27°; S2 on C3 axial; C11 on C3 equatorial; N9 on C8 axial; C10 on C8 equatorial; hydrogen bond N9-H···O6 2.18 Å | 0.0
2: C1-S2-C3-C4 -73°; C7-C8-N9-H21 169°; S2 on C3 axial; C11 on C3 equatorial; N9 on C8 axial; C10 on C8 equatorial | 5.3
3: C1-S2-C3-C4 177°; C7-C8-N9-H21 46°; S2 on C3 axial; C11 on C3 equatorial; N9 on C8 axial; C10 on C8 equatorial | 21.1
4: C1-S2-C3-C4 -81°; C7-C8-N9-H21 -174° | 27.1

CS[C@]12CCOC[C@@]1(N)CC2:

1: C1-S2-C3-C4 -64°; C7-C8-N9-H21 -56° | 0.0
2: C1-S2-C3-C4 50°; C7-C8-N9-H21 -170° | 0.3
3: C1-S2-C3-C4 52°; C7-C8-N9-H21 173° | 3.5
4: C1-S2-C3-C4 -70°; C7-C8-N9-H21 -66° | 3.7
5: C1-S2-C3-C4 50°; C7-C8-N9-H21 169° | 5.8

N#C[C@]1(S)Cc2ccc(C(=O)N[C@H]3CCCNC3)cc2C1:

1: C2-C3-S4-H22 55°; C8-C9-C10-O11 -156°; C9-C10-N12-C13 177°; C10-N12-C13-C14 160°; N12 on C13 equatorial | 0.0
2: C2-C3-S4-H22 54°; C8-C9-C10-O11 26°; C9-C10-N12-C13 179°; C10-N12-C13-C14 86°; N12 on C13 equatorial | 2.5
3: C2-C3-S4-H22 55°; C8-C9-C10-O11 -22°; C9-C10-N12-C13 -178°; C10-N12-C13-C14 80°; N12 on C13 equatorial | 2.6
4: C2-C3-S4-H22 -54°; C8-C9-C10-O11 -155°; C9-C10-N12-C13 177°; C10-N12-C13-C14 -61°; N12 on C13 equatorial | 9.3
5: C2-C3-S4-H22 -180°; C8-C9-C10-O11 -25°; C9-C10-N12-C13 -177°; C10-N12-C13-C14 -64°; N12 on C13 equatorial | 14.5

N#C[C@]1(S)Cc2ccc(C(=O)N[C@@H]3CCCNC3)cc2C1:

1: C2-C3-S4-H22 -61°; C8-C9-C10-O11 -154°; C9-C10-N12-C13 176°; C10-N12-C13-C14 -77°; N12 on C13 equatorial | 0.0
2: C2-C3-S4-H22 -55°; C8-C9-C10-O11 22°; C9-C10-N12-C13 177°; C10-N12-C13-C14 -161°; N12 on C13 equatorial | 0.7
3: C2-C3-S4-H22 -54°; C8-C9-C10-O11 -156°; C9-C10-N12-C13 177°; C10-N12-C13-C14 -155°; N12 on C13 equatorial | 0.9
4: C2-C3-S4-H22 -60°; C8-C9-C10-O11 157°; C9-C10-N12-C13 -178°; C10-N12-C13-C14 -163°; N12 on C13 axial | 3.0
5: C2-C3-S4-H22 -62°; C8-C9-C10-O11 -22°; C9-C10-N12-C13 -178°; C10-N12-C13-C14 -163°; N12 on C13 axial | 3.4